**Reaction enthalpies from bond strengths, calculated (gas phase, 298.15 K, bond dissociation enthalpies in kcal/mol, machine-learned potential, ±0.6 kcal/mol)**

CCOC(=O)CS(C)(=O)=O + CCl -> C + CC(Cl)OC(=O)CS(C)(=O)=O; broken H-C in CCOC(=O)CS(C)(=O)=O 98.5, C-Cl in CCl 83.6; formed H-C in C 104.7, C-Cl in CC(Cl)OC(=O)CS(C)(=O)=O 82.1; ΔH 182.1 - 186.8 = -4.7 kcal/mol

CC(=O)Oc1cc(Cc2ccccc2)no1 + ClCl -> Cl + CC(=O)Oc1cc(Cc2ccccc2Cl)no1; broken H-C in CC(=O)Oc1cc(Cc2ccccc2)no1 112.7, Cl-Cl in ClCl 57.8; formed H-Cl in Cl 103.0, C-Cl in CC(=O)Oc1cc(Cc2ccccc2Cl)no1 97.2; ΔH 170.5 - 200.2 = -29.7 kcal/mol